Conformers of CS[C@@H]1CCC=C[C@H]1N, computed (gas phase, atoms numbered as in the SMILES, hydrogens last, machine-learned potential, ±0.004 eV):

conformer,shape,ΔE (eV)
1,C1-S2-C3-C4 55°; C7-C8-N9-H21 58°,0.000
2,C1-S2-C3-C4 -75°; C7-C8-N9-H21 176°,0.005
3,C1-S2-C3-C4 -78°; C7-C8-N9-H21 -179°,0.033
4,C1-S2-C3-C4 55°; C7-C8-N9-H21 -180°,0.035
5,C1-S2-C3-C4 -135°; C7-C8-N9-H21 -169°,0.063